Bonds broken and formed, computed (isolated molecules, 298.15 K, bond dissociation enthalpies in kcal/mol, from a machine-learned potential, ±0.5 kcal/mol)

O=Cc1ccc(O)cc1 + ClCl → Cl + O=Cc1ccc(O)cc1Cl; broken H-C in O=Cc1ccc(O)cc1 113.4, Cl-Cl in ClCl 57.8; formed H-Cl in Cl 103.0, C-Cl in O=Cc1ccc(O)cc1Cl 95.4; ΔH 171.2 - 198.4 = -27.2 kcal/mol

CCC(=O)C(=O)F + [H][H] → CCC=O + O=CF; broken C-C in CCC(=O)C(=O)F 81.1, H-H in [H][H] 104.1; formed C-H in CCC=O 89.3, C-H in O=CF 101.2; ΔH 185.2 - 190.5 = -5.3 kcal/mol

CC(C)(C)CNC(=O)C(N)Br + F → CC(C)(C)F + CNC(=O)C(N)Br; broken C-C in CC(C)(C)CNC(=O)C(N)Br 81.9, F-H in F 136.3; formed C-F in CC(C)(C)F 116.8, C-H in CNC(=O)C(N)Br 94.2; ΔH 218.2 - 211.0 = 7.2 kcal/mol